## Computed conformers (gas phase, atoms numbered as in the SMILES, hydrogens last, ±0.4 kJ/mol)

### O=C[C@H]1CCCCC[C@H](C(=O)OC(=O)O[C@@H]2Cc3nonc3S2)C1

| conformer | shape | ΔE (kJ/mol) |
| --- | --- | --- |
| 1 | O1-C2-C3-C4 -139°; C8-C9-C10-O11 -16°; C9-C10-O12-C13 122°; C10-O12-C13-O14 -8°; O12-C13-O15-C16 171° | 0.00 |
| 2 | O1-C2-C3-C4 -1°; C8-C9-C10-O11 -133°; C9-C10-O12-C13 -147°; C10-O12-C13-O14 23°; O12-C13-O15-C16 -172° | 1.75 |
| 3 | O1-C2-C3-C4 -125°; C8-C9-C10-O11 8°; C9-C10-O12-C13 -43°; C10-O12-C13-O14 -10°; O12-C13-O15-C16 -168° | 4.03 |
| 4 | O1-C2-C3-C4 -131°; C8-C9-C10-O11 -33°; C9-C10-O12-C13 164°; C10-O12-C13-O14 117°; O12-C13-O15-C16 173° | 4.29 |
| 5 | O1-C2-C3-C4 -12°; C8-C9-C10-O11 -114°; C9-C10-O12-C13 -171°; C10-O12-C13-O14 -113°; O12-C13-O15-C16 -177° | 6.83 |

### O=C[C@H]1CCCCC[C@@H](C(=O)OC(=O)O[C@H]2Cc3nonc3S2)C1

| conformer | shape | ΔE (kJ/mol) |
| --- | --- | --- |
| 1 | O1-C2-C3-C4 -123°; C8-C9-C10-O11 -115°; C9-C10-O12-C13 -177°; C10-O12-C13-O14 -103°; O12-C13-O15-C16 -173° | 0.00 |
| 2 | O1-C2-C3-C4 -125°; C8-C9-C10-O11 -114°; C9-C10-O12-C13 -177°; C10-O12-C13-O14 -102°; O12-C13-O15-C16 -173° | 0.97 |
| 3 | O1-C2-C3-C4 -125°; C8-C9-C10-O11 -107°; C9-C10-O12-C13 -155°; C10-O12-C13-O14 38°; O12-C13-O15-C16 -176° | 5.85 |
| 4 | O1-C2-C3-C4 108°; C8-C9-C10-O11 107°; C9-C10-O12-C13 -162°; C10-O12-C13-O14 38°; O12-C13-O15-C16 -175° | 8.18 |
| 5 | O1-C2-C3-C4 122°; C8-C9-C10-O11 109°; C9-C10-O12-C13 -161°; C10-O12-C13-O14 38°; O12-C13-O15-C16 -174° | 8.55 |

### O=C[C@H]1CCCCC[C@@H](C(=O)OC(=O)O[C@@H]2Cc3nonc3S2)C1

| conformer | shape | ΔE (kJ/mol) |
| --- | --- | --- |
| 1 | O1-C2-C3-C4 -129°; C8-C9-C10-O11 21°; C9-C10-O12-C13 -164°; C10-O12-C13-O14 -123°; O12-C13-O15-C16 -177° | 0.00 |
| 2 | O1-C2-C3-C4 -121°; C8-C9-C10-O11 10°; C9-C10-O12-C13 166°; C10-O12-C13-O14 -39°; O12-C13-O15-C16 179° | 4.59 |
| 3 | O1-C2-C3-C4 -123°; C8-C9-C10-O11 -108°; C9-C10-O12-C13 162°; C10-O12-C13-O14 -32°; O12-C13-O15-C16 179° | 6.46 |
| 4 | O1-C2-C3-C4 113°; C8-C9-C10-O11 -1°; C9-C10-O12-C13 52°; C10-O12-C13-O14 18°; O12-C13-O15-C16 -177° | 11.16 |
| 5 | O1-C2-C3-C4 -122°; C8-C9-C10-O11 -116°; C9-C10-O12-C13 -176°; C10-O12-C13-O14 -111°; O12-C13-O15-C16 -176° | 19.05 |

### O=C[C@H]1CCCCC[C@H](OC(F)(F)F)C1

| conformer | shape | ΔE (kJ/mol) |
| --- | --- | --- |
| 1 | O1-C2-C3-C4 -125°; C8-C9-O10-C11 138°; C9-O10-C11-F12 177° | 0.00 |
| 2 | O1-C2-C3-C4 -124°; C8-C9-O10-C11 124°; C9-O10-C11-F12 -62° | 3.13 |
| 3 | O1-C2-C3-C4 -129°; C8-C9-O10-C11 102°; C9-O10-C11-F12 63° | 6.68 |
| 4 | O1-C2-C3-C4 -1°; C8-C9-O10-C11 68°; C9-O10-C11-F12 44° | 7.04 |
| 5 | O1-C2-C3-C4 1°; C8-C9-O10-C11 141°; C9-O10-C11-F12 57° | 7.51 |

### O=C[C@H]1CCCCC[C@@H](OC(F)(F)F)C1

| conformer | shape | ΔE (kJ/mol) |
| --- | --- | --- |
| 1 | O1-C2-C3-C4 -128°; C8-C9-O10-C11 -113°; C9-O10-C11-F12 -61° | 0.00 |
| 2 | O1-C2-C3-C4 3°; C8-C9-O10-C11 -117°; C9-O10-C11-F12 -180° | 0.72 |
| 3 | O1-C2-C3-C4 107°; C8-C9-O10-C11 -108°; C9-O10-C11-F12 59° | 4.19 |
| 4 | O1-C2-C3-C4 5°; C8-C9-O10-C11 -64°; C9-O10-C11-F12 79° | 4.60 |
| 5 | O1-C2-C3-C4 3°; C8-C9-O10-C11 -67°; C9-O10-C11-F12 85° | 6.27 |

### O=C[C@H]1CCCCS1

| conformer | shape | ΔE (kJ/mol) |
| --- | --- | --- |
| 1 | O1-C2-C3-C4 -5°; C2 on C3 axial | 0.00 |
| 2 | O1-C2-C3-C4 5°; C2 on C3 equatorial | 6.92 |
| 3 | O1-C2-C3-C4 91°; C2 on C3 axial | 10.87 |
| 4 | O1-C2-C3-C4 -124°; C2 on C3 equatorial | 11.14 |
| 5 | O1-C2-C3-C4 -16° | 17.87 |